## Reaction thermochemistry, computed (isolated molecules, 298.15 K, ±0.03 eV)

| reaction | type | heat of reaction (eV) |
| --- | --- | --- |
| NS(=O)(=O)C1CNNC1Cl + Cl (hydrogen chloride) ⇌ NS(=O)(=O)C1CNNC1 + ClCl (chlorine) | reverse of the chlorination of a saturated carbon | 1.283 |
| NS(=O)(=O)C1(Cl)CNNC1 + Cl (hydrogen chloride) ⇌ NS(=O)(=O)C1CNNC1 + ClCl (chlorine) | reverse of the chlorination of a saturated carbon | 1.160 |
| CS(=O)(=O)CC(=O)CN + [H][H] (hydrogen) ⇌ CS(=O)(=O)CC(O)CN | reverse of the loss of hydrogen from the alcohol | -0.775 |
| CS(=O)(=O)C=CCN + O (water) ⇌ CS(=O)(=O)CC(O)CN | reverse of the loss of water | -0.673 |
| CS(=O)(=O)C(Cl)C(O)CN + Cl (hydrogen chloride) ⇌ CS(=O)(=O)CC(O)CN + ClCl (chlorine) | reverse of the chlorination of a saturated carbon | 1.020 |
| CS(=O)(=O)CC=CN + O (water) ⇌ CS(=O)(=O)CC(O)CN | reverse of the loss of water | -0.214 |
| NCC(O)CS(=O)(=O)CCl + Cl (hydrogen chloride) ⇌ CS(=O)(=O)CC(O)CN + ClCl (chlorine) | reverse of the chlorination of a saturated carbon | 0.959 |
| CC(O)CS(C)(=O)=O + CN (methylamine) ⇌ CS(=O)(=O)CC(O)CN + C (methane) | reverse of the exchange of groups with methane | -0.277 |
| CC(O)CN + CS(C)(=O)=O (dimethyl sulfone) ⇌ CS(=O)(=O)CC(O)CN + C (methane) | reverse of the exchange of groups with methane | -0.171 |
| CC(=O)CO + O=C(O)C(O)C(F)(F)F ⇌ CC(=O)COC(=O)C(O)C(F)(F)F + O (water) | reverse of the hydrolysis of the C(=O)-O bond | -0.064 |
| CC(O)COC(=O)C(O)C(F)(F)F ⇌ CC(=O)COC(=O)C(O)C(F)(F)F + [H][H] (hydrogen) | reverse of the hydrogenation of the C=O bond | 0.710 |
| CC(=O)COC(=O)C(O)(Cl)C(F)(F)F + Cl (hydrogen chloride) ⇌ CC(=O)COC(=O)C(O)C(F)(F)F + ClCl (chlorine) | reverse of the chlorination of a saturated carbon | 1.112 |
| CC(=O)COC(=O)C(=O)C(F)(F)F + [H][H] (hydrogen) ⇌ CC(=O)COC(=O)C(O)C(F)(F)F | reverse of the loss of hydrogen from the alcohol | -1.345 |
| CC(=O)C(Cl)OC(=O)C(O)C(F)(F)F + Cl (hydrogen chloride) ⇌ CC(=O)COC(=O)C(O)C(F)(F)F + ClCl (chlorine) | reverse of the chlorination of a saturated carbon | 1.110 |
| COC(C)(O)COC(=O)C(O)C(F)(F)F ⇌ CC(=O)COC(=O)C(O)C(F)(F)F + CO (methanol) | reverse of the addition of methanol to the carbonyl group | 0.481 |
| CN=C(C)COC(=O)C(O)C(F)(F)F + O (water) ⇌ CC(=O)COC(=O)C(O)C(F)(F)F + CN (methylamine) | reverse of the imine formation with methylamine | 0.066 |
| CC(COC(=O)C(O)C(F)(F)F)=NO + O (water) ⇌ CC(=O)COC(=O)C(O)C(F)(F)F + NO (hydroxylamine) | reverse of the oxime formation | 0.487 |